# Calculated geometry (gas phase, Å, at the energy minimum)

47
C13H25FN4O2S2
H 1.116 -3.284 -0.845
H -0.419 3.334 -1.297
C -3.019 3.896 -0.298
N -0.229 0.706 0.813
H -0.438 3.290 0.457
N 1.878 -1.053 -1.670
C 0.132 -0.695 0.920
O 2.619 -0.455 -2.702
H -1.973 4.582 1.276
F -2.527 4.790 -1.259
N -4.405 3.669 -0.621
H -2.755 0.905 -1.763
H -2.475 -0.744 1.317
H 4.635 -4.622 1.318
H -0.361 0.780 -1.259
H 1.063 1.597 -0.647
N -2.936 4.438 1.007
O -0.474 -2.964 0.446
H 3.314 -4.437 2.470
C -0.739 2.738 -0.441
C -0.703 -1.627 0.033
C 2.256 -0.600 -0.541
S -2.474 -1.311 0.106
C 0.002 1.407 -0.444
H -0.420 -1.523 -1.018
H 0.905 -4.420 0.501
H -2.564 1.934 0.346
C 1.638 -1.046 0.759
H 3.942 -2.262 1.353
H -2.155 2.345 -2.629
C -2.754 1.991 -1.791
C 3.578 -4.378 1.413
H 3.543 -2.954 -0.204
H -3.415 5.328 1.035
H 2.253 -0.862 -3.490
H -0.126 -0.992 1.942
C -2.252 2.582 -0.474
C 0.871 -3.371 0.218
S -4.459 2.620 -1.998
H 3.016 -5.147 0.886
H 0.195 1.220 1.575
H -4.812 3.188 0.173
H 2.167 -0.492 1.539
C 3.291 -2.988 0.859
C 1.842 -2.548 1.049
H 1.569 -2.697 2.099
H 3.060 0.133 -0.517

Structure: CC[C@@H]1CO[C@@H](S)[C@H](NCC[C@@H]2CSN[C@]2(N)F)[C@@H]1/C=N/O